Bond strengths, calculated (gas phase, 298.15 K, machine-learned potential, ±0.4 kcal/mol)

O=C(O)OCF:

bond	radicals formed	bond dissociation enthalpy (kcal/mol)
C-F	[CH2]OC(=O)O + fluorine atom, [F]	115.5
C-O	O=[C]OCF + hydroxyl radical, [OH]	111.9
O-H	[O]C(=O)OCF + hydrogen atom, [H]	111.3
C-H	O=C(O)O[CH]F + hydrogen atom, [H]	102.4
C-O	O=[C]O + [O]CF	96.2
C-O	[O]C(=O)O + [CH2]F	94.3

O=C(O)OCO:

bond	radicals formed	bond dissociation enthalpy (kcal/mol)
C-O	O=[C]OCO + hydroxyl radical, [OH]	112.9
O-H	[O]C(=O)OCO + hydrogen atom, [H]	111.7
O-H	[O]COC(=O)O + hydrogen atom, [H]	107.6
C-O	[CH2]OC(=O)O + hydroxyl radical, [OH]	101.5
C-O	O=[C]O + [O]CO	101.0
C-H	O=C(O)O[CH]O + hydrogen atom, [H]	98.6
C-O	[O]C(=O)O + [CH2]O	93.8

O=C(O)OCOC(F)(F)F:

bond	radicals formed	bond dissociation enthalpy (kcal/mol)
C-F	O=C(O)OCO[C](F)F + fluorine atom, [F]	128.2
C-O	O=[C]OCOC(F)(F)F + hydroxyl radical, [OH]	112.3
O-H	[O]C(=O)OCOC(F)(F)F + hydrogen atom, [H]	111.6
C-H	O=C(O)O[CH]OC(F)(F)F + hydrogen atom, [H]	102.2
C-O	[O]COC(=O)O + F[C](F)F	100.3
C-O	[CH2]OC(=O)O + [O]C(F)(F)F	99.1
C-O	O=[C]O + [O]COC(F)(F)F	98.1
C-O	[O]C(=O)O + [CH2]OC(F)(F)F	90.8

O=C(O)OCOc1ccccc1:

bond	radicals formed	bond dissociation enthalpy (kcal/mol)
C-H	O=C(O)OCOc1cc[c]cc1 + hydrogen atom, [H]	113.7
C-H	O=C(O)OCOc1[c]cccc1 + hydrogen atom, [H]	113.1
C-H	O=C(O)OCOc1c[c]ccc1 + hydrogen atom, [H]	112.6
C-O	O=[C]OCOc1ccccc1 + hydroxyl radical, [OH]	111.5
O-H	[O]C(=O)OCOc1ccccc1 + hydrogen atom, [H]	110.6
C-H	O=C(O)O[CH]Oc1ccccc1 + hydrogen atom, [H]	99.9
C-O	[O]COC(=O)O + phenyl radical, [c]1ccccc1	99.6
C-O	O=[C]O + [O]COc1ccccc1	99.0
C-O	[O]C(=O)O + [CH2]Oc1ccccc1	90.5
C-O	[CH2]OC(=O)O + phenoxy radical, [O]c1ccccc1	69.8

O=C(O)OCS:

bond	radicals formed	bond dissociation enthalpy (kcal/mol)
C-O	O=[C]OCS + hydroxyl radical, [OH]	112.4
O-H	[O]C(=O)OCS + hydrogen atom, [H]	111.2
C-O	O=[C]O + [O]CS	100.9
C-H	O=C(O)O[CH]S + hydrogen atom, [H]	97.4
S-H	O=C(O)OC[S] + hydrogen atom, [H]	87.9
C-O	[O]C(=O)O + [CH2]S	83.6
C-S	[CH2]OC(=O)O + sulfanyl radical, [SH]	75.0

O=C(O)OC[N+](=O)[O-]:

bond	radicals formed	bond dissociation enthalpy (kcal/mol)
C-O	O=[C]OC[N+](=O)[O-] + hydroxyl radical, [OH]	114.5
O-H	[O]C(=O)OC[N+](=O)[O-] + hydrogen atom, [H]	112.7
C-H	O=C(O)O[CH][N+](=O)[O-] + hydrogen atom, [H]	100.8
C-O	O=[C]O + [O]C[N+](=O)[O-]	99.8
C-O	[O]C(=O)O + [CH2][N+](=O)[O-]	87.1
C-N	[CH2]OC(=O)O + O=[N+][O-]	58.5

O=C(O)OC[SiH3]:

bond	radicals formed	bond dissociation enthalpy (kcal/mol)
C-O	O=[C]OC[SiH3] + hydroxyl radical, [OH]	111.6
O-H	[O]C(=O)OC[SiH3] + hydrogen atom, [H]	110.0
C-O	O=[C]O + [O]C[SiH3]	94.1
C-H	O=C(O)O[CH][SiH3] + hydrogen atom, [H]	94.0
Si-H	O=C(O)OC[SiH2] + hydrogen atom, [H]	92.8
C-O	[O]C(=O)O + [CH2][SiH3]	82.7
C-Si	[CH2]OC(=O)O + [SiH3]	81.9

O=C(O)OCc1ccc(C(F)(F)F)cc1:

bond	radicals formed	bond dissociation enthalpy (kcal/mol)
C-F	O=C(O)OCc1ccc([C](F)F)cc1 + fluorine atom, [F]	118.8
C-H	O=C(O)OCc1c[c]c(C(F)(F)F)cc1 + hydrogen atom, [H]	114.3
C-H	O=C(O)OCc1[c]cc(C(F)(F)F)cc1 + hydrogen atom, [H]	113.6
C-O	O=[C]OCc1ccc(C(F)(F)F)cc1 + hydroxyl radical, [OH]	111.9
O-H	[O]C(=O)OCc1ccc(C(F)(F)F)cc1 + hydrogen atom, [H]	110.6
C-C	O=C(O)OCc1cc[c]cc1 + F[C](F)F	110.3
C-C	[CH2]OC(=O)O + FC(F)(F)c1cc[c]cc1	102.6
C-O	O=[C]O + [O]Cc1ccc(C(F)(F)F)cc1	101.5
C-H	O=C(O)O[CH]c1ccc(C(F)(F)F)cc1 + hydrogen atom, [H]	86.5
C-O	[O]C(=O)O + [CH2]c1ccc(C(F)(F)F)cc1	76.6